Computed geometry and vibrations of N#C/C=C/C=N\Cc1ccccc1, C11H10N2 (gas phase, Å, at the energy minimum)

Frequencies (harmonic, cm-1): 7, 26, 93, 100, 115, 166, 213, 288, 341, 362, 407, 408, 478, 512, 521, 617, 628, 663, 710, 750, 806, 851, 862, 924, 955, 979, 988, 991, 1006, 1009, 1018, 1029, 1050, 1104, 1148, 1174, 1200, 1221, 1245, 1277, 1322, 1328, 1349, 1370, 1410, 1487, 1522, 1534, 1633, 1645, 1654, 1680, 2274, 3032, 3086, 3104, 3166, 3182, 3185, 3191, 3200, 3209, 3210
Zero-point energy: 4.960 eV
Entropy at 298.15 K (vibrations below 60 cm^-1 counted as 60): 452.0 J/(mol K)
Rotational constants (GHz): 1.169, 0.464, 0.377

23
N#C/C=C/C=N\Cc1ccccc1 C11H10N2
N -1.50 -0.11 -4.70
C -1.79 0.33 -3.67
C -2.15 0.88 -2.40
C -1.77 0.33 -1.24
C -2.14 0.94 0.03
N -1.87 0.53 1.21
C -1.10 -0.71 1.36
C 0.38 -0.48 1.14
C 1.12 -1.38 0.38
C 2.49 -1.18 0.19
C 3.12 -0.08 0.75
C 2.38 0.82 1.51
C 1.02 0.62 1.71
H -2.75 1.78 -2.42
H -1.15 -0.56 -1.25
H -2.72 1.86 -0.05
H -1.45 -1.49 0.69
H -1.27 -1.06 2.38
H 0.63 -2.24 -0.06
H 3.05 -1.89 -0.41
H 4.17 0.08 0.60
H 2.86 1.68 1.95
H 0.44 1.33 2.30